# Calculated enthalpies of homolysis (isolated molecules, 298.15 K, some bonds left out, ±1.9 kJ/mol)

## CC(CF)=NO

{"bond": "N-O", "radicals_formed": "CC(=[N])CF + hydroxyl radical ([OH])", "enthalpy_of_homolysis_kj_per_mol": 264}
{"bond": "C-H", "radicals_formed": "CC([CH]F)=NO + hydrogen atom ([H])", "enthalpy_of_homolysis_kj_per_mol": 365}
{"bond": "C-H", "radicals_formed": "[CH2]C(CF)=NO + hydrogen atom ([H])", "enthalpy_of_homolysis_kj_per_mol": 373}
{"bond": "C-C", "radicals_formed": "C[C]=NO + [CH2]F", "enthalpy_of_homolysis_kj_per_mol": 404}
{"bond": "C-F", "radicals_formed": "[CH2]C(C)=NO + fluorine atom ([F])", "enthalpy_of_homolysis_kj_per_mol": 409}
{"bond": "C-C", "radicals_formed": "methyl radical ([CH3]) + ON=[C]CF", "enthalpy_of_homolysis_kj_per_mol": 418}

## C#CCCCCC=O

{"bond": "C-C", "radicals_formed": "C#C[CH2] + [CH2]CCC=O", "enthalpy_of_homolysis_kj_per_mol": 330}
{"bond": "C-C", "radicals_formed": "C#CCC[CH2] + [CH2]C=O", "enthalpy_of_homolysis_kj_per_mol": 347}
{"bond": "C-C", "radicals_formed": "C#CCCC[CH2] + formyl radical ([CH]=O)", "enthalpy_of_homolysis_kj_per_mol": 351}
{"bond": "C-H", "radicals_formed": "C#CCCCC[C]=O + hydrogen atom ([H])", "enthalpy_of_homolysis_kj_per_mol": 374}
{"bond": "C-H", "radicals_formed": "C#C[CH]CCCC=O + hydrogen atom ([H])", "enthalpy_of_homolysis_kj_per_mol": 375}
{"bond": "C-C", "radicals_formed": "C#CC[CH2] + [CH2]CC=O", "enthalpy_of_homolysis_kj_per_mol": 378}
{"bond": "C-H", "radicals_formed": "C#CCCC[CH]C=O + hydrogen atom ([H])", "enthalpy_of_homolysis_kj_per_mol": 380}
{"bond": "C-H", "radicals_formed": "C#CCC[CH]CC=O + hydrogen atom ([H])", "enthalpy_of_homolysis_kj_per_mol": 418}
{"bond": "C-H", "radicals_formed": "C#CC[CH]CCC=O + hydrogen atom ([H])", "enthalpy_of_homolysis_kj_per_mol": 419}
{"bond": "C-C", "radicals_formed": "[C]#C + [CH2]CCCC=O", "enthalpy_of_homolysis_kj_per_mol": 526}
{"bond": "C-H", "radicals_formed": "[C]#CCCCCC=O + hydrogen atom ([H])", "enthalpy_of_homolysis_kj_per_mol": 557}

## hydroxymethylcyclohexane (OCC1CCCCC1)

{"bond": "C-C", "radicals_formed": "[CH2]O + [CH]1CCCCC1", "enthalpy_of_homolysis_kj_per_mol": 359}
{"bond": "C-O", "radicals_formed": "hydroxyl radical ([OH]) + [CH2]C1CCCCC1", "enthalpy_of_homolysis_kj_per_mol": 394}
{"bond": "C-H", "radicals_formed": "O[CH]C1CCCCC1 + hydrogen atom ([H])", "enthalpy_of_homolysis_kj_per_mol": 398}
{"bond": "C-H", "radicals_formed": "OC[C]1CCCCC1 + hydrogen atom ([H])", "enthalpy_of_homolysis_kj_per_mol": 408}
{"bond": "C-H", "radicals_formed": "OCC1C[CH]CCC1 + hydrogen atom ([H])", "enthalpy_of_homolysis_kj_per_mol": 414}
{"bond": "C-H", "radicals_formed": "OCC1CC[CH]CC1 + hydrogen atom ([H])", "enthalpy_of_homolysis_kj_per_mol": 414}
{"bond": "C-H", "radicals_formed": "OCC1[CH]CCCC1 + hydrogen atom ([H])", "enthalpy_of_homolysis_kj_per_mol": 415}
{"bond": "O-H", "radicals_formed": "[O]CC1CCCCC1 + hydrogen atom ([H])", "enthalpy_of_homolysis_kj_per_mol": 437}